## Torsional profiles, computed (gas phase, the rest relaxed at each angle, atoms numbered as in the SMILES, hydrogens last, from a machine-learned potential, ±0.1 kcal/mol)

### CP(C)c1cc(-c2ccncc2)on1

{"c5_c6_c7_c8_angle_degrees": -165, "energy_kcal_per_mol": 0.1}
{"c5_c6_c7_c8_angle_degrees": -150, "energy_kcal_per_mol": 0.5}
{"c5_c6_c7_c8_angle_degrees": -135, "energy_kcal_per_mol": 1.3}
{"c5_c6_c7_c8_angle_degrees": -120, "energy_kcal_per_mol": 2.4}
{"c5_c6_c7_c8_angle_degrees": -105, "energy_kcal_per_mol": 3.6}
{"c5_c6_c7_c8_angle_degrees": -90, "energy_kcal_per_mol": 4.1}
{"c5_c6_c7_c8_angle_degrees": -75, "energy_kcal_per_mol": 3.6}
{"c5_c6_c7_c8_angle_degrees": -60, "energy_kcal_per_mol": 2.5}
{"c5_c6_c7_c8_angle_degrees": -45, "energy_kcal_per_mol": 1.3}
{"c5_c6_c7_c8_angle_degrees": -30, "energy_kcal_per_mol": 0.5}
{"c5_c6_c7_c8_angle_degrees": -15, "energy_kcal_per_mol": 0.1}
{"c5_c6_c7_c8_angle_degrees": 0, "energy_kcal_per_mol": 0.0}
{"c5_c6_c7_c8_angle_degrees": 15, "energy_kcal_per_mol": 0.1}
{"c5_c6_c7_c8_angle_degrees": 30, "energy_kcal_per_mol": 0.5}
{"c5_c6_c7_c8_angle_degrees": 45, "energy_kcal_per_mol": 1.3}
{"c5_c6_c7_c8_angle_degrees": 60, "energy_kcal_per_mol": 2.5}
{"c5_c6_c7_c8_angle_degrees": 75, "energy_kcal_per_mol": 3.6}
{"c5_c6_c7_c8_angle_degrees": 90, "energy_kcal_per_mol": 4.1}
{"c5_c6_c7_c8_angle_degrees": 105, "energy_kcal_per_mol": 3.6}
{"c5_c6_c7_c8_angle_degrees": 120, "energy_kcal_per_mol": 2.4}
{"c5_c6_c7_c8_angle_degrees": 135, "energy_kcal_per_mol": 1.3}
{"c5_c6_c7_c8_angle_degrees": 150, "energy_kcal_per_mol": 0.5}
{"c5_c6_c7_c8_angle_degrees": 165, "energy_kcal_per_mol": 0.1}
{"c5_c6_c7_c8_angle_degrees": 180, "energy_kcal_per_mol": 0.0}

### C1=N[C@@H]1C1CC1

{"n2_c3_c4_c5_angle_degrees": -165, "energy_kcal_per_mol": 1.0}
{"n2_c3_c4_c5_angle_degrees": -150, "energy_kcal_per_mol": 1.5}
{"n2_c3_c4_c5_angle_degrees": -135, "energy_kcal_per_mol": 2.0}
{"n2_c3_c4_c5_angle_degrees": -120, "energy_kcal_per_mol": 2.0}
{"n2_c3_c4_c5_angle_degrees": -105, "energy_kcal_per_mol": 1.6}
{"n2_c3_c4_c5_angle_degrees": -90, "energy_kcal_per_mol": 0.9}
{"n2_c3_c4_c5_angle_degrees": -75, "energy_kcal_per_mol": 0.4}
{"n2_c3_c4_c5_angle_degrees": -60, "energy_kcal_per_mol": 0.3}
{"n2_c3_c4_c5_angle_degrees": -45, "energy_kcal_per_mol": 0.6}
{"n2_c3_c4_c5_angle_degrees": -30, "energy_kcal_per_mol": 1.1}
{"n2_c3_c4_c5_angle_degrees": -15, "energy_kcal_per_mol": 1.4}
{"n2_c3_c4_c5_angle_degrees": 0, "energy_kcal_per_mol": 1.4}
{"n2_c3_c4_c5_angle_degrees": 15, "energy_kcal_per_mol": 1.1}
{"n2_c3_c4_c5_angle_degrees": 30, "energy_kcal_per_mol": 0.7}
{"n2_c3_c4_c5_angle_degrees": 45, "energy_kcal_per_mol": 0.2}
{"n2_c3_c4_c5_angle_degrees": 60, "energy_kcal_per_mol": 0.0}
{"n2_c3_c4_c5_angle_degrees": 75, "energy_kcal_per_mol": 0.2}
{"n2_c3_c4_c5_angle_degrees": 90, "energy_kcal_per_mol": 0.6}
{"n2_c3_c4_c5_angle_degrees": 105, "energy_kcal_per_mol": 1.1}
{"n2_c3_c4_c5_angle_degrees": 120, "energy_kcal_per_mol": 1.4}
{"n2_c3_c4_c5_angle_degrees": 135, "energy_kcal_per_mol": 1.3}
{"n2_c3_c4_c5_angle_degrees": 150, "energy_kcal_per_mol": 0.9}
{"n2_c3_c4_c5_angle_degrees": 165, "energy_kcal_per_mol": 0.6}
{"n2_c3_c4_c5_angle_degrees": 180, "energy_kcal_per_mol": 0.6}

### N#CCOC=O

{"c2_c3_o4_c5_angle_degrees": -165, "energy_kcal_per_mol": 0.1}
{"c2_c3_o4_c5_angle_degrees": -150, "energy_kcal_per_mol": 0.4}
{"c2_c3_o4_c5_angle_degrees": -135, "energy_kcal_per_mol": 0.7}
{"c2_c3_o4_c5_angle_degrees": -120, "energy_kcal_per_mol": 0.6}
{"c2_c3_o4_c5_angle_degrees": -105, "energy_kcal_per_mol": 0.4}
{"c2_c3_o4_c5_angle_degrees": -90, "energy_kcal_per_mol": 0.1}
{"c2_c3_o4_c5_angle_degrees": -75, "energy_kcal_per_mol": 0.0}
{"c2_c3_o4_c5_angle_degrees": -60, "energy_kcal_per_mol": 0.6}
{"c2_c3_o4_c5_angle_degrees": -45, "energy_kcal_per_mol": 2.2}
{"c2_c3_o4_c5_angle_degrees": -30, "energy_kcal_per_mol": 4.3}
{"c2_c3_o4_c5_angle_degrees": -15, "energy_kcal_per_mol": 6.1}
{"c2_c3_o4_c5_angle_degrees": 0, "energy_kcal_per_mol": 6.9}
{"c2_c3_o4_c5_angle_degrees": 15, "energy_kcal_per_mol": 6.1}
{"c2_c3_o4_c5_angle_degrees": 30, "energy_kcal_per_mol": 4.3}
{"c2_c3_o4_c5_angle_degrees": 45, "energy_kcal_per_mol": 2.2}
{"c2_c3_o4_c5_angle_degrees": 60, "energy_kcal_per_mol": 0.6}
{"c2_c3_o4_c5_angle_degrees": 75, "energy_kcal_per_mol": 0.0}
{"c2_c3_o4_c5_angle_degrees": 90, "energy_kcal_per_mol": 0.1}
{"c2_c3_o4_c5_angle_degrees": 105, "energy_kcal_per_mol": 0.4}
{"c2_c3_o4_c5_angle_degrees": 120, "energy_kcal_per_mol": 0.6}
{"c2_c3_o4_c5_angle_degrees": 135, "energy_kcal_per_mol": 0.7}
{"c2_c3_o4_c5_angle_degrees": 150, "energy_kcal_per_mol": 0.4}
{"c2_c3_o4_c5_angle_degrees": 165, "energy_kcal_per_mol": 0.1}
{"c2_c3_o4_c5_angle_degrees": 180, "energy_kcal_per_mol": 0.0}

### C[S@@](=O)[C@@H]1COC(=O)[C@@H]1c1ccccc1

{"c1_s2_c4_c5_angle_degrees": -165, "energy_kcal_per_mol": 0.0}
{"c1_s2_c4_c5_angle_degrees": -150, "energy_kcal_per_mol": 1.0}
{"c1_s2_c4_c5_angle_degrees": -135, "energy_kcal_per_mol": 2.2}
{"c1_s2_c4_c5_angle_degrees": -120, "energy_kcal_per_mol": 2.8}
{"c1_s2_c4_c5_angle_degrees": -105, "energy_kcal_per_mol": 2.2}
{"c1_s2_c4_c5_angle_degrees": -90, "energy_kcal_per_mol": 1.2}
{"c1_s2_c4_c5_angle_degrees": -75, "energy_kcal_per_mol": 0.9}
{"c1_s2_c4_c5_angle_degrees": -60, "energy_kcal_per_mol": 1.7}
{"c1_s2_c4_c5_angle_degrees": -45, "energy_kcal_per_mol": 3.6}
{"c1_s2_c4_c5_angle_degrees": -30, "energy_kcal_per_mol": 6.2}
{"c1_s2_c4_c5_angle_degrees": -15, "energy_kcal_per_mol": 8.2}
{"c1_s2_c4_c5_angle_degrees": 0, "energy_kcal_per_mol": 8.8}
{"c1_s2_c4_c5_angle_degrees": 15, "energy_kcal_per_mol": 7.1}
{"c1_s2_c4_c5_angle_degrees": 30, "energy_kcal_per_mol": 4.4}
{"c1_s2_c4_c5_angle_degrees": 45, "energy_kcal_per_mol": 2.8}
{"c1_s2_c4_c5_angle_degrees": 60, "energy_kcal_per_mol": 2.9}
{"c1_s2_c4_c5_angle_degrees": 75, "energy_kcal_per_mol": 4.0}
{"c1_s2_c4_c5_angle_degrees": 90, "energy_kcal_per_mol": 5.6}
{"c1_s2_c4_c5_angle_degrees": 105, "energy_kcal_per_mol": 6.8}
{"c1_s2_c4_c5_angle_degrees": 120, "energy_kcal_per_mol": 7.1}
{"c1_s2_c4_c5_angle_degrees": 135, "energy_kcal_per_mol": 6.3}
{"c1_s2_c4_c5_angle_degrees": 150, "energy_kcal_per_mol": 4.1}
{"c1_s2_c4_c5_angle_degrees": 165, "energy_kcal_per_mol": 1.7}
{"c1_s2_c4_c5_angle_degrees": 180, "energy_kcal_per_mol": 0.3}